Computed positions (Å) and forces (kJ/mol/Å, ±0.9), a distorted molecule. Atoms in the order of the SMILES, hydrogens last

**COC(=O)/C=N/OC(=O)CNC(C)=O**

Energy above the relaxed shape: 376.9 kJ/mol

atom x y z Fx Fy Fz
C1 -0.299 4.579 3.350 -34.3 48.8 7.6
O2 -0.337 3.481 2.429 773.3 -123.7 659.8
C3 -1.068 3.288 1.556 -1251.1 1097.0 -347.1
O4 -2.122 4.444 1.453 392.9 -493.9 -12.1
C5 -1.337 2.408 0.583 72.3 -335.1 -198.9
N6 -0.479 1.474 0.696 41.5 -182.5 -106.2
O7 -0.724 0.524 -0.313 20.2 -10.2 13.2
C8 0.157 -0.520 -0.270 -3.5 -10.3 -11.2
O9 1.047 -0.648 0.514 -0.4 4.9 3.4
C10 -0.185 -1.480 -1.378 1.4 -2.1 -1.2
N11 0.737 -2.578 -1.334 1.6 4.3 5.0
C12 0.627 -3.600 -2.219 1.9 -4.2 -1.3
C13 1.651 -4.698 -2.087 2.0 0.6 2.7
O14 -0.247 -3.613 -3.068 -2.2 0.4 -2.0
H15 -1.223 4.622 3.921 -2.9 -11.6 -22.1
H16 -0.166 5.514 2.812 -10.0 -16.1 -15.2
H17 0.546 4.381 3.996 3.0 -15.5 -9.1
H18 -2.108 2.425 -0.178 -2.6 49.6 37.7
H19 -1.216 -1.817 -1.258 0.2 0.4 0.3
H20 -0.141 -0.955 -2.334 -0.3 0.1 0.5
H21 1.448 -2.560 -0.623 -1.4 -0.6 -1.6
H22 2.314 -4.561 -1.235 -1.4 -0.3 -2.0
H23 2.241 -4.730 -2.999 0.2 0.1 -0.7
H24 1.131 -5.647 -1.992 -0.8 -0.1 0.0